# Calculated conformers (isolated molecules, atoms numbered as in the SMILES, hydrogens last, from a machine-learned potential, ±0.1 kcal/mol)

## N#CC/N=C/C=C/c1ccccc1

conformer: shape | energy above the lowest (kcal/mol)
- 1: C2-C3-N4-C5 -120°; N4-C5-C6-C7 180°; C6-C7-C8-C9 -2° | 0.00
- 2: C2-C3-N4-C5 -121°; N4-C5-C6-C7 -2°; C6-C7-C8-C9 3° | 2.57

## N#CC/N=C/C=C\c1ccccc1

- 1: C2-C3-N4-C5 6°; N4-C5-C6-C7 175°; C6-C7-C8-C9 -39° | 0.00
- 2: C2-C3-N4-C5 119°; N4-C5-C6-C7 174°; C6-C7-C8-C9 139° | 1.80
- 3: C2-C3-N4-C5 115°; N4-C5-C6-C7 171°; C6-C7-C8-C9 140° | 1.83
- 4: C2-C3-N4-C5 116°; N4-C5-C6-C7 -177°; C6-C7-C8-C9 44° | 1.96

## N#CC/N=C\C=C\c1ccccc1

- 1: C2-C3-N4-C5 67°; N4-C5-C6-C7 179°; C6-C7-C8-C9 169° | 0.00
- 2: C2-C3-N4-C5 -65°; N4-C5-C6-C7 -179°; C6-C7-C8-C9 16° | 0.01
- 3: C2-C3-N4-C5 -174°; N4-C5-C6-C7 178°; C6-C7-C8-C9 175° | 1.01
- 4: C2-C3-N4-C5 97°; N4-C5-C6-C7 -43°; C6-C7-C8-C9 172° | 3.22

## N#Cc1ccc([C@@H]2C[C@@H]2S)cc1

- 1: C5-C6-C7-C8 -18°; C8-C9-S10-H19 -139° | 0.00
- 2: C5-C6-C7-C8 146°; C8-C9-S10-H19 81° | 0.40
- 3: C5-C6-C7-C8 147°; C8-C9-S10-H19 -46° | 1.50